Reaction thermochemistry (calculated, isolated molecules, 298.15 K, ±1.8 to 4 kJ/mol)

reaction	type	heat of reaction (kJ/mol)
O=C(O)CCCCl + methane, C = CCCCCl + formic acid, O=CO	exchange of groups with methane	44.1
O=C(O)CCCCl + chlorine, ClCl = O=C(O)CC(Cl)CCl + hydrogen chloride, Cl	chlorination of a saturated carbon	-118.9
O=C(O)CCCc1ccccc1 + nitric acid, O[N+](=O)[O-] = O=C(O)CCCc1ccccc1[N+](=O)[O-] + water, O	nitration of the aromatic ring with nitric acid	-120.9
O=C(O)CCCc1ccccc1 + chlorine, ClCl = O=C(O)CCCc1cccc(Cl)c1 + hydrogen chloride, Cl	chlorination of the aromatic ring	-124.2
O=C(O)CCCl = chloroethane, CCCl + carbon dioxide, O=C=O	loss of carbon dioxide	-32.6
O=C(O)CCCl + water, O = O=C(O)CCO + hydrogen chloride, Cl	exchange of chlorine for hydroxyl	14.2
O=C(O)CCF + chlorine, ClCl = O=C(O)CC(F)Cl + hydrogen chloride, Cl	chlorination of a saturated carbon	-126.1
O=C(O)CCF + methane, C = propionic acid, CCC(=O)O + fluoromethane, CF	exchange of groups with methane	19.1
O=C(O)CCN[N+](=O)[O-] + methane, C = propionic acid, CCC(=O)O + CN[N+](=O)[O-]	exchange of groups with methane	19.2
O=C(O)CCN[N+](=O)[O-] + chlorine, ClCl = O=C(O)CC(Cl)N[N+](=O)[O-] + hydrogen chloride, Cl	chlorination of a saturated carbon	-111.3
O=C(O)CCOC(F)(F)F = CCOC(F)(F)F + carbon dioxide, O=C=O	loss of carbon dioxide	-34.9
O=C(O)CCOC(F)(F)F + chlorine, ClCl = O=C(O)CC(Cl)OC(F)(F)F + hydrogen chloride, Cl	chlorination of a saturated carbon	-116.5
O=C(O)CCOc1ccccc1 + methanol, CO = COC(=O)CCOc1ccccc1 + water, O	esterification with methanol	-20.7
O=C(O)CCOc1ccccc1 + methane, C = CCCOc1ccccc1 + formic acid, O=CO	exchange of groups with methane	37.8
O=C(O)CCc1ccc(C(F)(F)F)cc1 + methanol, CO = COC(=O)CCc1ccc(C(F)(F)F)cc1 + water, O	esterification with methanol	-21.3
O=C(O)CCc1ccc(C(F)(F)F)cc1 + chlorine, ClCl = O=C(O)C(Cl)Cc1ccc(C(F)(F)F)cc1 + hydrogen chloride, Cl	chlorination of a saturated carbon	-107.6